Calculated deprotonation enthalpy by substituent (gas phase, 298.15 K, ±2 kJ/mol)

substituent	molecule	product	deprotonation enthalpy (kJ/mol)
carboxy	NCNC(=O)C(N)C(=O)O	NC[N-]C(=O)C(N)C(=O)O	1414
cyano	N#CC(N)C(=O)NCN	N#CC(N)C(=O)[N-]CN	1435
chloro	NCNC(=O)C(N)Cl	NC[N-]C(=O)C(N)Cl	1448
hydroxymethyl	NCNC(=O)C(N)CO	NC[N-]C(=O)C(N)CO	1454
formyl	NCNC(=O)C(N)C=O	NC[N-]C(=O)C(N)C=O	1456
mercapto	NCNC(=O)C(N)S	NC[N-]C(=O)C(N)S	1457
acetyl	CC(=O)C(N)C(=O)NCN	CC(=O)C(N)C(=O)[N-]CN	1459
fluoromethyl	NCNC(=O)C(N)CF	NC[N-]C(=O)C(N)CF	1463
acetoxy	CC(=O)OC(N)C(=O)NCN	CC(=O)OC(N)C(=O)[N-]CN	1463
acetamido	CC(=O)NC(N)C(=O)NCN	CC(=O)NC(N)C(=O)[N-]CN	1465
ethynyl	C#CC(N)C(=O)NCN	C#CC(N)C(=O)[N-]CN	1465
methylthio	CSC(N)C(=O)NCN	CSC(N)C(=O)[N-]CN	1465
methoxycarbonyl	COC(=O)C(N)C(=O)NCN	COC(=O)C(N)C(=O)[N-]CN	1472
tert-butyl	CC(C)(C)C(N)C(=O)NCN	CC(C)(C)C(N)C(=O)[N-]CN	1473
benzyl	NCNC(=O)C(N)Cc1ccccc1	NC[N-]C(=O)C(N)Cc1ccccc1	1483
isopropyl	CC(C)C(N)C(=O)NCN	CC(C)C(N)C(=O)[N-]CN	1484
cyclopropyl	NCNC(=O)C(N)C1CC1	NC[N-]C(=O)C(N)C1CC1	1485
ethyl	CCC(N)C(=O)NCN	CCC(N)C(=O)[N-]CN	1486
dimethylamino	CN(C)C(N)C(=O)NCN	CN(C)C(N)C(=O)[N-]CN	1486
methyl	CC(N)C(=O)NCN	CC(N)C(=O)[N-]CN	1490